**Reaction enthalpies from bond strengths, calculated (isolated molecules, 298.15 K, bond dissociation enthalpies in kJ/mol, machine-learned potential, ±2 kJ/mol)**

O=[N+]([O-])c1ncno1 + hydrogen sulfide, S → Sc1ncno1 + O=[NH+][O-]; broken C-N in O=[N+]([O-])c1ncno1 269.7, S-H in hydrogen sulfide, S 380.5; formed C-S in Sc1ncno1 396.2, N-H in O=[NH+][O-] 294.5; ΔH 650.2 - 690.7 = -40.5 kJ/mol